## Bond strengths, computed (isolated molecules, 298.15 K, some bonds left out, machine-learned potential, ±0.02 eV)

### COC(=O)c1cncc(NC(C)=O)c1

bond: radicals formed | bond dissociation enthalpy (eV)
C-N: COC(=O)c1cncc([NH])c1 + C[C]=O | 3.635
C-O: [CH3] + CC(=O)Nc1cncc(C([O])=O)c1 | 3.835
C-C: COC(=O)c1cncc(N[C]=O)c1 + [CH3] | 3.844
N-H: COC(=O)c1cncc([N]C(C)=O)c1 + [H] | 4.234
C-H: [CH2]C(=O)Nc1cncc(C(=O)OC)c1 + [H] | 4.249
C-H: [CH2]OC(=O)c1cncc(NC(C)=O)c1 + [H] | 4.319
C-O: C[O] + CC(=O)Nc1cncc([C]=O)c1 | 4.376
C-H: COC(=O)c1cn[c]c(NC(C)=O)c1 + [H] | 4.598
C-C: CO[C]=O + CC(=O)Nc1c[c]cnc1 | 4.633
C-H: COC(=O)c1[c]ncc(NC(C)=O)c1 + [H] | 4.724
C-N: COC(=O)c1c[c]cnc1 + CC([NH])=O | 4.758
C-H: COC(=O)c1[c]c(NC(C)=O)cnc1 + [H] | 4.945

### C=CC(SC=CCC)c1ccc(C)cc1

C-S: C=C[CH]c1ccc(C)cc1 + CCC=C[S] | 1.933
C-C: [CH2]C=CSC(C=C)c1ccc(C)cc1 + [CH3] | 3.127
C-H: C=C[C](SC=CCC)c1ccc(C)cc1 + [H] | 3.359
C-H: C=CC(SC=C[CH]C)c1ccc(C)cc1 + [H] | 3.571
C-C: [CH]=C + CCC=CS[CH]c1ccc(C)cc1 | 3.634
C-C: C=C[CH]SC=CCC + Cc1cc[c]cc1 | 3.679
C-S: C=CC([S])c1ccc(C)cc1 + [CH]=CCC | 3.780
C-H: [CH2]c1ccc(C(C=C)SC=CCC)cc1 + [H] | 3.889
C-C: [CH]=CSC(C=C)c1ccc(C)cc1 + [CH2]C | 4.370
C-H: [CH2]CC=CSC(C=C)c1ccc(C)cc1 + [H] | 4.413
C-C: C=CC(SC=CCC)c1cc[c]cc1 + [CH3] | 4.486
C-H: C=CC(S[C]=CCC)c1ccc(C)cc1 + [H] | 4.507
C-H: C=[C]C(SC=CCC)c1ccc(C)cc1 + [H] | 4.647
C-H: C=CC(SC=[C]CC)c1ccc(C)cc1 + [H] | 4.657
C-H: [CH]=CC(SC=CCC)c1ccc(C)cc1 + [H] | 4.846
C-H: C=CC(SC=CCC)c1c[c]c(C)cc1 + [H] | 4.881
C-H: C=CC(SC=CCC)c1[c]cc(C)cc1 + [H] | 4.888

### CS(=O)(=O)c1nc(N)c[nH]1

C-S: [CH3] + Nc1c[nH]c([S](=O)=O)n1 | 3.198
C-S: C[S](=O)=O + Nc1c[nH][c]n1 | 3.743
N-H: CS(=O)(=O)C1=NC(N)=C[N]1 + [H] | 3.743
N-H: CS(=O)(=O)c1nc([NH])c[nH]1 + [H] | 3.856
C-H: [CH2]S(=O)(=O)c1nc(N)c[nH]1 + [H] | 4.522
C-N: CS(=O)(=O)c1n[c]c[nH]1 + [NH2] | 4.751
C-H: CS(=O)(=O)c1nc(N)[c][nH]1 + [H] | 4.998

### CN(CO)C1CNC1(O)C(C)(C)C

C-N: [CH3] + CC(C)(C)C1(O)NCC1[N]CO | 3.355
C-N: C[N]C1CNC1(O)C(C)(C)C + [CH2]O | 3.393
C-N: C[N]CO + CC(C)(C)C1(O)[CH]CN1 | 3.603
C-C: CN(CO)C1CN[C]1O + C[C](C)C | 3.657
C-C: C[C](C)C1(O)NCC1N(C)CO + [CH3] | 3.738
C-O: [CH2]N(C)C1CNC1(O)C(C)(C)C + [OH] | 3.987
C-H: [CH2]N(CO)C1CNC1(O)C(C)(C)C + [H] | 4.008
C-H: CN(CO)C1[CH]NC1(O)C(C)(C)C + [H] | 4.009
C-H: CN(CO)[C]1CNC1(O)C(C)(C)C + [H] | 4.013
C-H: CN([CH]O)C1CNC1(O)C(C)(C)C + [H] | 4.114
C-O: CN(CO)C1CN[C]1C(C)(C)C + [OH] | 4.171
N-H: CN(CO)C1C[N]C1(O)C(C)(C)C + [H] | 4.212
C-H: [CH2]C(C)(C)C1(O)NCC1N(C)CO + [H] | 4.341
O-H: CN(C[O])C1CNC1(O)C(C)(C)C + [H] | 4.522

### C#Cc1cc(N(C)C)cc(N(C)C)c1

C-N: C#Cc1cc([N]C)cc(N(C)C)c1 + [CH3] | 3.043
C-H: C#Cc1cc(N([CH2])C)cc(N(C)C)c1 + [H] | 3.896
C-N: C#Cc1c[c]cc(N(C)C)c1 + C[N]C | 4.095
C-H: C#Cc1cc(N(C)C)[c]c(N(C)C)c1 + [H] | 4.774
C-H: C#Cc1[c]c(N(C)C)cc(N(C)C)c1 + [H] | 4.922
C-H: [C]#Cc1cc(N(C)C)cc(N(C)C)c1 + [H] | 5.600
C-C: [C]#C + CN(C)c1c[c]cc(N(C)C)c1 | 6.052

### CC(N)([SiH3])C#N

C-Si: C[C](N)C#N + [SiH3] | 2.856
C-C: [CH3] + N#C[C](N)[SiH3] | 3.017
C-N: C[C]([SiH3])C#N + [NH2] | 3.184
Si-H: CC(N)([SiH2])C#N + [H] | 4.035
N-H: CC([NH])([SiH3])C#N + [H] | 4.269
C-H: [CH2]C(N)([SiH3])C#N + [H] | 4.363
C-C: C[C](N)[SiH3] + [C]#N | 4.596

### [SiH3]c1cc(Cc2ccccc2)on1

C-H: [SiH3]c1cc([CH]c2ccccc2)on1 + [H] | 3.560
C-C: [CH2]c1cc([SiH3])no1 + [c]1ccccc1 | 3.933
Si-H: [SiH2]c1cc(Cc2ccccc2)on1 + [H] | 3.949
C-C: [SiH3]c1c[c]on1 + [CH2]c1ccccc1 | 4.304
C-Si: [SiH3] + [c]1cc(Cc2ccccc2)on1 | 4.463
C-H: [SiH3]c1cc(Cc2c[c]ccc2)on1 + [H] | 4.883
C-H: [SiH3]c1cc(Cc2cc[c]cc2)on1 + [H] | 4.893
C-H: [SiH3]c1cc(Cc2[c]cccc2)on1 + [H] | 4.898
C-H: [SiH3]c1[c]c(Cc2ccccc2)on1 + [H] | 5.251

### C#CCC(N)CC(N)=O

C-C: C#C[CH2] + N[CH]CC(N)=O | 3.172
C-C: C#CC[CH]N + [CH2]C(N)=O | 3.580
C-N: C#CC[CH]CC(N)=O + [NH2] | 3.878
C-C: C#CCC([CH2])N + N[C]=O | 3.901
C-H: C#C[CH]C(N)CC(N)=O + [H] | 3.906
C-H: C#CC[C](N)CC(N)=O + [H] | 4.006
C-H: C#CCC(N)[CH]C(N)=O + [H] | 4.183
C-N: C#CCC(N)C[C]=O + [NH2] | 4.353
N-H: C#CCC([NH])CC(N)=O + [H] | 4.387
N-H: C#CCC(N)CC([NH])=O + [H] | 4.944
C-C: [C]#C + [CH2]C(N)CC(N)=O | 5.500
C-H: [C]#CCC(N)CC(N)=O + [H] | 5.778